## Reaction thermochemistry (calculated, gas phase, 298.15 K, from a machine-learned potential, ±0.8 kcal/mol)

reaction                                                             type                                                          reaction enthalpy (kcal/mol)  ΔG (kcal/mol)
O=C(CC1(Cl)CO1)SCO + Cl → O=C(CC1CO1)SCO + ClCl                      reverse of the chlorination of a saturated carbon             30.9                          29.9
CC(=O)SCO + CC1CO1 → O=C(CC1CO1)SCO + C                              reverse of the exchange of groups with methane                -0.9                          1.6
C=C(COCC(O)c1ccc(C)cc1)SC → C=C(COC=Cc1ccc(C)cc1)SC + O              reverse of the addition of water to the C=C bond              7.7                           -3.8
C=C(COC(Br)C(Br)c1ccc(C)cc1)SC → C=C(COC=Cc1ccc(C)cc1)SC + BrBr      reverse of the addition of bromine to the C=C bond            27.0                          15.1
Cc1cccc(S(=O)(=O)NC(Cl)Cl)c1 + Cl → Cc1cccc(S(=O)(=O)NCCl)c1 + ClCl  reverse of the chlorination of a saturated carbon             24.8                          23.9
Cc1cccc(S(=O)(=O)NCO)c1 + Cl → Cc1cccc(S(=O)(=O)NCCl)c1 + O          reverse of the exchange of chlorine for hydroxyl              -0.9                          -1.7
O=C(C=CBr)OCCl + Cl → COC(=O)C=CBr + ClCl                            reverse of the chlorination of a saturated carbon             26.3                          25.9
COC(=O)C(Cl)CBr → COC(=O)C=CBr + Cl                                  reverse of the addition of hydrogen chloride to the C=C bond  12.3                          1.5
CC(C)(C)C(N)C(=O)NCC(=O)O + CO → COC(=O)CNC(=O)C(N)C(C)(C)C + O      reverse of the hydrolysis of the C(=O)-O bond                 -4.6                          -4.3
CNC(=O)C(N)C(C)(C)C + COC(C)=O → COC(=O)CNC(=O)C(N)C(C)(C)C + C      reverse of the exchange of groups with methane                -3.4                          0.5